# Computed conformers (isolated molecules, atoms numbered as in the SMILES, hydrogens last, from a machine-learned potential, ±0.4 kJ/mol)

## CC(=O)CC(=S)[S@](C)=O

| conformer | shape | relative energy (kJ/mol) |
| --- | --- | --- |
| 1 | C1-C2-C4-C5 149°; C2-C4-C5-S6 117°; C4-C5-S7-C8 117° | 0.00 |
| 2 | C1-C2-C4-C5 -151°; C2-C4-C5-S6 -111°; C4-C5-S7-C8 116° | 6.60 |

## CC(=O)CC(=S)c1ccncc1

| conformer | shape | relative energy (kJ/mol) |
| --- | --- | --- |
| 1 | C1-C2-C4-C5 -85°; C2-C4-C5-S6 90°; C4-C5-C7-C8 -163° | 0.00 |
| 2 | C1-C2-C4-C5 50°; C2-C4-C5-S6 -107°; C4-C5-C7-C8 -1° | 0.47 |
| 3 | C1-C2-C4-C5 -164°; C2-C4-C5-S6 94°; C4-C5-C7-C8 -163° | 4.85 |
| 4 | C1-C2-C4-C5 -174°; C2-C4-C5-S6 -113°; C4-C5-C7-C8 -165° | 5.68 |
| 5 | C1-C2-C4-C5 -38°; C2-C4-C5-S6 -92°; C4-C5-C7-C8 -149° | 10.58 |

## CC(=O)CC(O)=S

| conformer | shape | relative energy (kJ/mol) |
| --- | --- | --- |
| 1 | C1-C2-C4-C5 -45°; C2-C4-C5-O6 -67°; C4-C5-O6-H13 180° | 0.00 |
| 2 | C1-C2-C4-C5 177°; C2-C4-C5-O6 -76°; C4-C5-O6-H13 177° | 0.44 |
| 3 | C1-C2-C4-C5 180°; C2-C4-C5-O6 -1°; C4-C5-O6-H13 1°; hydrogen bond O6-H···O3 1.69 Å | 1.94 |
| 4 | C1-C2-C4-C5 -94°; C2-C4-C5-O6 64°; C4-C5-O6-H13 -179° | 3.49 |
| 5 | C1-C2-C4-C5 -37°; C2-C4-C5-O6 95°; C4-C5-O6-H13 6° | 30.20 |

## CC(=O)CCC(=S)CC(C)=O

| conformer | shape | relative energy (kJ/mol) |
| --- | --- | --- |
| 1 | C1-C2-C4-C5 177°; C2-C4-C5-C6 -63°; C4-C5-C6-S7 -31°; C5-C6-C8-C9 -69°; C6-C8-C9-C10 -83° | 0.00 |
| 2 | C1-C2-C4-C5 168°; C2-C4-C5-C6 -80°; C4-C5-C6-S7 -101°; C5-C6-C8-C9 -86°; C6-C8-C9-C10 170° | 0.76 |
| 3 | C1-C2-C4-C5 -177°; C2-C4-C5-C6 65°; C4-C5-C6-S7 50°; C5-C6-C8-C9 -64°; C6-C8-C9-C10 -176° | 3.30 |
| 4 | C1-C2-C4-C5 -91°; C2-C4-C5-C6 -68°; C4-C5-C6-S7 -56°; C5-C6-C8-C9 -67°; C6-C8-C9-C10 -92° | 12.12 |